Computed bonds broken and formed (gas phase, 298.15 K, bond dissociation enthalpies in kJ/mol, ±2 kJ/mol)

N#Cc1nccc(S)n1 + N (ammonia) -> NS + N#Cc1ncccn1; broken S-C in N#Cc1nccc(S)n1 361.1, N-H in N (ammonia) 448.6; formed S-N in NS 278.6, C-H in N#Cc1ncccn1 451.7; ΔH 809.7 - 730.3 = 79.4 kJ/mol